Conformers (computed, isolated molecules, atoms numbered as in the SMILES, hydrogens last, from a machine-learned potential, ±0.4 kJ/mol):

C[Si](C)(C)N1[C@@H]2CCC[C@H]2[C@@H]1CN

conformer	shape	relative energy (kJ/mol)
1	C1-Si2-N5-C6 -179°; C10-C11-C12-N13 -49°; C11-C12-N13-H34 -45°	0.0
2	C1-Si2-N5-C6 173°; C10-C11-C12-N13 73°; C11-C12-N13-H34 180°	2.7
3	C1-Si2-N5-C6 -51°; C10-C11-C12-N13 70°; C11-C12-N13-H34 -175°	16.5

C[Si](C)(C)N1[C@@H](Cl)N(C(=O)O)[C@@H](S)[C@@]1(O)Nc1ccns1

conformer	shape	relative energy (kJ/mol)
1	C1-Si2-N5-C6 19°; C6-N8-C9-O10 -4°; N8-C9-O11-H32 179°; N8-C12-S13-H34 44°; C12-C14-O15-H35 -169°	0.0
2	C1-Si2-N5-C6 -99°; C6-N8-C9-O10 -4°; N8-C9-O11-H32 180°; N8-C12-S13-H34 44°; C12-C14-O15-H35 75°	12.5
3	C1-Si2-N5-C6 70°; C6-N8-C9-O10 -9°; N8-C9-O11-H32 179°; N8-C12-S13-H34 48°; C12-C14-O15-H35 -46°	16.2
4	C1-Si2-N5-C6 -147°; C6-N8-C9-O10 12°; N8-C9-O11-H32 -180°; N8-C12-S13-H34 -73°; C12-C14-O15-H35 80°	17.5
5	C1-Si2-N5-C6 60°; C6-N8-C9-O10 177°; N8-C9-O11-H32 -180°; N8-C12-S13-H34 61°; C12-C14-O15-H35 172°	18.6

C[Si](C)(C)N1[C@@H](NO)CC[C@H]2N[C@H]21

conformer	shape	relative energy (kJ/mol)
1	C1-Si2-N5-C6 -89°; N5-C6-N7-O8 173°; C6-N7-O8-H25 126°; hydrogen bond N7-H···N12 2.30 Å	0.0
2	C1-Si2-N5-C6 -174°; N5-C6-N7-O8 -86°; C6-N7-O8-H25 111°	7.6
3	C1-Si2-N5-C6 -54°; N5-C6-N7-O8 -170°; C6-N7-O8-H25 -124°	14.2
4	C1-Si2-N5-C6 24°; N5-C6-N7-O8 -153°; C6-N7-O8-H25 -128°	17.1

C[Si](C)(C)N1CC(OC[C@@H]2C[C@@H]3CCC[C@H]23)C1

conformer	shape	relative energy (kJ/mol)
1	C1-Si2-N5-C6 -178°; C6-C7-O8-C9 167°; C7-O8-C9-C10 64°; O8-C9-C10-C11 170°	0.0
2	C1-Si2-N5-C6 -178°; C6-C7-O8-C9 177°; C7-O8-C9-C10 -178°; O8-C9-C10-C11 45°	1.5
3	C1-Si2-N5-C6 67°; C6-C7-O8-C9 176°; C7-O8-C9-C10 179°; O8-C9-C10-C11 176°	2.6
4	C1-Si2-N5-C6 59°; C6-C7-O8-C9 -169°; C7-O8-C9-C10 -70°; O8-C9-C10-C11 -63°	3.0
5	C1-Si2-N5-C6 -62°; C6-C7-O8-C9 -173°; C7-O8-C9-C10 -80°; O8-C9-C10-C11 -164°	4.7

C[Si](C)(C)N1CC(OC[C@@H]2C[C@H]3CCC[C@@H]32)C1

conformer	shape	relative energy (kJ/mol)
1	C1-Si2-N5-C6 59°; C6-C7-O8-C9 74°; C7-O8-C9-C10 -177°; O8-C9-C10-C11 168°	0.0
2	C1-Si2-N5-C6 62°; C6-C7-O8-C9 76°; C7-O8-C9-C10 178°; O8-C9-C10-C11 51°	4.9
3	C1-Si2-N5-C6 179°; C6-C7-O8-C9 73°; C7-O8-C9-C10 -179°; O8-C9-C10-C11 168°	5.1
4	C1-Si2-N5-C6 -61°; C6-C7-O8-C9 -177°; C7-O8-C9-C10 178°; O8-C9-C10-C11 169°	5.9
5	C1-Si2-N5-C6 -60°; C6-C7-O8-C9 -74°; C7-O8-C9-C10 -177°; O8-C9-C10-C11 -70°	6.5

C[Si](C)(C)N1CC(OC[C@@H]2C[C@H]3CCC[C@H]32)C1

conformer	shape	relative energy (kJ/mol)
1	C1-Si2-N5-C6 -180°; C6-C7-O8-C9 -176°; C7-O8-C9-C10 176°; O8-C9-C10-C11 50°	0.0
2	C1-Si2-N5-C6 61°; C6-C7-O8-C9 -175°; C7-O8-C9-C10 178°; O8-C9-C10-C11 172°	0.1
3	C1-Si2-N5-C6 -54°; C6-C7-O8-C9 78°; C7-O8-C9-C10 -176°; O8-C9-C10-C11 54°	0.2
4	C1-Si2-N5-C6 -57°; C6-C7-O8-C9 -176°; C7-O8-C9-C10 179°; O8-C9-C10-C11 -71°	0.3
5	C1-Si2-N5-C6 51°; C6-C7-O8-C9 -178°; C7-O8-C9-C10 178°; O8-C9-C10-C11 170°	4.8